**Conformers (computed, gas phase, atoms numbered as in the SMILES, hydrogens last, ±0.1 kcal/mol)**

NC[C@@H]1CCC[C@@H](C=O)[C@]1(NN)C(=O)O

conformer  shape                                                                                                                                                                                                               relative energy (kcal/mol)
1          H16-N1-C2-C3 -79°; N1-C2-C3-C4 -157°; C6-C7-C8-O9 -179°; C7-C10-N11-N12 -46°; C10-N11-N12-H30 -156°; C2 on C3 equatorial; C8 on C7 axial; N11 on C10 equatorial; C13 on C10 axial; hydrogen bond N12-H···O9 2.14 Å  0.00
2          H16-N1-C2-C3 -173°; N1-C2-C3-C4 -167°; C6-C7-C8-O9 18°; C7-C10-N11-N12 -66°; C10-N11-N12-H30 154°; C2 on C3 equatorial; C8 on C7 axial; N11 on C10 equatorial; C13 on C10 axial; hydrogen bond N11-H···N1 2.04 Å    0.82
3          H16-N1-C2-C3 68°; N1-C2-C3-C4 56°; C6-C7-C8-O9 16°; C7-C10-N11-N12 -63°; C10-N11-N12-H30 155°; C2 on C3 equatorial; C8 on C7 axial; N11 on C10 equatorial; C13 on C10 axial                                         3.61
4          H16-N1-C2-C3 -53°; N1-C2-C3-C4 71°; C6-C7-C8-O9 125°; C7-C10-N11-N12 168°; C10-N11-N12-H30 86°; C2 on C3 axial; C8 on C7 equatorial; N11 on C10 axial; C13 on C10 equatorial; hydrogen bond N11-H···O9 2.17 Å       4.14
5          H16-N1-C2-C3 -61°; N1-C2-C3-C4 -159°; C6-C7-C8-O9 97°; C7-C10-N11-N12 -43°; C10-N11-N12-H30 -95°; C2 on C3 equatorial; C8 on C7 axial; N11 on C10 equatorial; C13 on C10 axial; hydrogen bond N11-H···O9 2.19 Å     4.76

NC[C@@H]1CCC[C@H](C=O)[C@@]1(NN)C(=O)O

conformer  shape                                                                                                                                                                                                                   relative energy (kcal/mol)
1          H16-N1-C2-C3 173°; N1-C2-C3-C4 -69°; C6-C7-C8-O9 176°; C7-C10-N11-N12 47°; C10-N11-N12-H30 80°; C2 on C3 equatorial; C8 on C7 equatorial; N11 on C10 axial; C13 on C10 equatorial                                       0.00
2          H16-N1-C2-C3 166°; N1-C2-C3-C4 54°; C6-C7-C8-O9 -168°; C7-C10-N11-N12 -9°; C10-N11-N12-H30 -107°; C2 on C3 equatorial; C8 on C7 equatorial; N11 on C10 axial; C13 on C10 equatorial; hydrogen bond N11-H···N1 2.01 Å    0.82
3          H16-N1-C2-C3 153°; N1-C2-C3-C4 173°; C6-C7-C8-O9 -120°; C7-C10-N11-N12 179°; C10-N11-N12-H30 -92°; C2 on C3 equatorial; C8 on C7 equatorial; N11 on C10 axial; C13 on C10 equatorial; hydrogen bond N11-H···O9 2.15 Å   1.63
4          H16-N1-C2-C3 173°; N1-C2-C3-C4 -71°; C6-C7-C8-O9 -112°; C7-C10-N11-N12 172°; C10-N11-N12-H30 -151°; C2 on C3 equatorial; C8 on C7 equatorial; N11 on C10 axial; C13 on C10 equatorial; hydrogen bond N11-H···O9 2.04 Å  1.64
5          H16-N1-C2-C3 170°; N1-C2-C3-C4 -72°; C6-C7-C8-O9 -62°; C7-C10-N11-N12 170°; C10-N11-N12-H30 -88°; C2 on C3 equatorial; C8 on C7 equatorial; N11 on C10 axial; C13 on C10 equatorial; hydrogen bond N11-H···O9 2.11 Å    2.38

CCO[C@@H]1C[C@@](N)(SC)[C@@H](C(N)=O)N1

conformer  shape                                                                                            relative energy (kcal/mol)
1          C1-C2-O3-C4 -178°; C2-O3-C4-C5 -78°; C5-C6-N7-H23 -164°; C5-C6-S8-C9 -167°; C6-C10-C11-N12 108°  0.00
2          C1-C2-O3-C4 85°; C2-O3-C4-C5 -157°; C5-C6-N7-H23 76°; C5-C6-S8-C9 -170°; C6-C10-C11-N12 114°     1.26
3          C1-C2-O3-C4 -68°; C2-O3-C4-C5 -147°; C5-C6-N7-H23 71°; C5-C6-S8-C9 -75°; C6-C10-C11-N12 114°     1.91
4          C1-C2-O3-C4 -109°; C2-O3-C4-C5 -180°; C5-C6-N7-H23 -174°; C5-C6-S8-C9 -68°; C6-C10-C11-N12 140°  2.70
5          C1-C2-O3-C4 83°; C2-O3-C4-C5 -174°; C5-C6-N7-H23 -51°; C5-C6-S8-C9 56°; C6-C10-C11-N12 -63°      3.26

CCO[C@@H]1C[C@@](N)(SC)[C@H](C(N)=O)N1

conformer  shape                                                                                                                                                            relative energy (kcal/mol)
1          C1-C2-O3-C4 -180°; C2-O3-C4-C5 -172°; C5-C6-N7-H23 -169°; C5-C6-S8-C9 -65°; C6-C10-C11-N12 -93°; hydrogen bond N12-H···O3 2.25 Å                                 0.00
2          C1-C2-O3-C4 -67°; C2-O3-C4-C5 -155°; C5-C6-N7-H23 -167°; C5-C6-S8-C9 -71°; C6-C10-C11-N12 66°; hydrogen bond N7-H···O3 2.10 Å; hydrogen bond N14-H···O13 2.17 Å  1.33
3          C1-C2-O3-C4 -74°; C2-O3-C4-C5 -155°; C5-C6-N7-H23 -169°; C5-C6-S8-C9 -64°; C6-C10-C11-N12 -100°                                                                  2.06
4          C1-C2-O3-C4 163°; C2-O3-C4-C5 51°; C5-C6-N7-H23 72°; C5-C6-S8-C9 -180°; C6-C10-C11-N12 -109°; hydrogen bond N7-H···O13 2.22 Å                                    2.51
5          C1-C2-O3-C4 -68°; C2-O3-C4-C5 -156°; C5-C6-N7-H23 -54°; C5-C6-S8-C9 -79°; C6-C10-C11-N12 70°; hydrogen bond N7-H···O3 2.16 Å; hydrogen bond N14-H···O13 2.16 Å   4.05

CCO[C@@H]1C[C@](N)(SC)[C@H](C(N)=O)N1

conformer  shape                                                                                                                            relative energy (kcal/mol)
1          C1-C2-O3-C4 178°; C2-O3-C4-C5 -170°; C5-C6-N7-H23 -57°; C5-C6-S8-C9 -179°; C6-C10-C11-N12 -87°; hydrogen bond N12-H···O3 1.92 Å  0.00
2          C1-C2-O3-C4 180°; C2-O3-C4-C5 -180°; C5-C6-N7-H23 171°; C5-C6-S8-C9 58°; C6-C10-C11-N12 -107°                                    0.46
3          C1-C2-O3-C4 -85°; C2-O3-C4-C5 -80°; C5-C6-N7-H23 -76°; C5-C6-S8-C9 162°; C6-C10-C11-N12 -110°                                    1.50
4          C1-C2-O3-C4 177°; C2-O3-C4-C5 61°; C5-C6-N7-H23 170°; C5-C6-S8-C9 64°; C6-C10-C11-N12 -107°                                      1.62
5          C1-C2-O3-C4 -179°; C2-O3-C4-C5 -79°; C5-C6-N7-H23 172°; C5-C6-S8-C9 61°; C6-C10-C11-N12 -105°                                    2.18

C=CN1CS[C@@]2(S(N)(=O)=O)CCN[C@@H](Sc3ccccc3)C[C@@H]12

conformer  shape                                                                                              relative energy (kcal/mol)
1          C1-C2-N3-C4 -13°; S5-C6-S7-N8 -46°; C6-S7-N8-H29 109°; N13-C14-S15-C16 -58°; C14-S15-C16-C17 109°  0.00
2          C1-C2-N3-C4 7°; S5-C6-S7-N8 -43°; C6-S7-N8-H29 124°; N13-C14-S15-C16 79°; C14-S15-C16-C17 -68°     1.45
3          C1-C2-N3-C4 -12°; S5-C6-S7-N8 54°; C6-S7-N8-H29 -59°; N13-C14-S15-C16 76°; C14-S15-C16-C17 107°    1.88
4          C1-C2-N3-C4 174°; S5-C6-S7-N8 -53°; C6-S7-N8-H29 121°; N13-C14-S15-C16 79°; C14-S15-C16-C17 -65°   2.15